Tautomers (calculated, isolated molecules, 298.15 K, from a machine-learned potential, ±0.3 kcal/mol)

tautomer A: tautomer B, ΔH (A to B) (kcal/mol), ΔG (A to B) (kcal/mol)
CN=C1CC=CN1: CNc1ccc[nH]1, -5.9, -4.9
CNC1=NC=CC1: CNc1ccc[nH]1, -3.7, -3.5